## Isomers (computed, isolated molecules, 298.15 K)

### C13H20N2O3 (±1.2 kJ/mol)

isomer,enthalpy above the lowest of these (kJ/mol)
OC[C@@H]1Cc2[nH]ccc2CCC[C@@H]1[C@@H](O)/C=N\O,0
OC[C@@H]1Cc2[nH]ccc2CCC[C@@H]1[C@@H](O)/C=N/O,6
OC[C@@H]1Cc2[nH]ccc2CCC[C@@H]1[C@H](O)/C=N\O,11
OC[C@@H]1Cc2[nH]ccc2CCC[C@@H]1[C@H](O)/C=N/O,12

### C4H5NO4S (±1.9 kJ/mol)

isomer,enthalpy above the lowest of these (kJ/mol)
C[S@@](=O)C(=O)C(=O)C(N)=O,0
O=C1OC[C@@H](S)[C@H]1[N+](=O)[O-],159
O=C(S)CCC(=O)[N+](=O)[O-],161

### C7H14N6O3 (±3 kJ/mol)

isomer,enthalpy above the lowest of these (kJ/mol)
N#C[C@@]1(OC[N+](=O)[O-])N[C@H](N)CCN1CN,0
C=CN(O[C@@H](C)N)[C@@H](NN)Oc1ncno1,83

### C12H24N4O2Si (±3 kJ/mol)

isomer,enthalpy above the lowest of these (kJ/mol)
COCC(=O)Nc1n[nH]c([Si](C)(C)CC(C)(C)C)n1,0
CN(C[Si](C)(C)c1cnn(CCO)n1)[C@@H]1CCOC1,178

### C15H15NO (±1.1 kJ/mol)

isomer,enthalpy above the lowest of these (kJ/mol)
Cc1ccc(/C=C(\O)Cc2ccncc2)cc1,0
Cc1ccc(/C=C(/O)Cc2ccncc2)cc1,11

### C10H15N (±0.9 kJ/mol)

isomer,enthalpy above the lowest of these (kJ/mol)
C#CCCN(C)/C=C/C(=C)C,0
C#CCCN(C)/C=C\C(=C)C,29